# Computed bond strengths (gas phase, 298.15 K, some bonds left out, ±0.6 kcal/mol)

## NC(=O)N1CCOC(c2ccccc2)C1

{"bond": "C-N", "radicals_formed": "[NH2] + O=[C]N1CCOC(c2ccccc2)C1", "bond_dissociation_enthalpy_kcal_per_mol": 95.0}
{"bond": "C-N", "radicals_formed": "N[C]=O + c1ccc(C2C[N]CCO2)cc1", "bond_dissociation_enthalpy_kcal_per_mol": 88.7}
{"bond": "C-C", "radicals_formed": "NC(=O)N1C[CH]OCC1 + [c]1ccccc1", "bond_dissociation_enthalpy_kcal_per_mol": 101.5}
{"bond": "N-H", "radicals_formed": "[NH]C(=O)N1CCOC(c2ccccc2)C1 + [H]", "bond_dissociation_enthalpy_kcal_per_mol": 106.7}
{"bond": "C-H", "radicals_formed": "NC(=O)N1[CH]COC(c2ccccc2)C1 + [H]", "bond_dissociation_enthalpy_kcal_per_mol": 94.3}
{"bond": "C-H", "radicals_formed": "NC(=O)N1C[CH]OC(c2ccccc2)C1 + [H]", "bond_dissociation_enthalpy_kcal_per_mol": 97.3}
{"bond": "C-H", "radicals_formed": "NC(=O)N1CCO[C](c2ccccc2)C1 + [H]", "bond_dissociation_enthalpy_kcal_per_mol": 86.9}
{"bond": "C-H", "radicals_formed": "NC(=O)N1CCOC(c2[c]cccc2)C1 + [H]", "bond_dissociation_enthalpy_kcal_per_mol": 112.5}
{"bond": "C-H", "radicals_formed": "NC(=O)N1CCOC(c2c[c]ccc2)C1 + [H]", "bond_dissociation_enthalpy_kcal_per_mol": 112.5}
{"bond": "C-H", "radicals_formed": "NC(=O)N1CCOC(c2cc[c]cc2)C1 + [H]", "bond_dissociation_enthalpy_kcal_per_mol": 112.9}
{"bond": "C-H", "radicals_formed": "NC(=O)N1[CH]C(c2ccccc2)OCC1 + [H]", "bond_dissociation_enthalpy_kcal_per_mol": 95.8}

## O=[N+]([O-])c1ccnc2c(Br)c(C(F)(F)F)ccc12

{"bond": "C-Br", "radicals_formed": "O=[N+]([O-])c1ccnc2[c]c(C(F)(F)F)ccc12 + [Br]", "bond_dissociation_enthalpy_kcal_per_mol": 80.1}
{"bond": "C-C", "radicals_formed": "O=[N+]([O-])c1ccnc2c(Br)[c]ccc12 + F[C](F)F", "bond_dissociation_enthalpy_kcal_per_mol": 106.5}
{"bond": "C-F", "radicals_formed": "O=[N+]([O-])c1ccnc2c(Br)c([C](F)F)ccc12 + [F]", "bond_dissociation_enthalpy_kcal_per_mol": 116.8}
{"bond": "C-H", "radicals_formed": "O=[N+]([O-])c1[c]cnc2c(Br)c(C(F)(F)F)ccc12 + [H]", "bond_dissociation_enthalpy_kcal_per_mol": 116.2}
{"bond": "C-H", "radicals_formed": "O=[N+]([O-])c1c[c]nc2c(Br)c(C(F)(F)F)ccc12 + [H]", "bond_dissociation_enthalpy_kcal_per_mol": 107.3}
{"bond": "C-H", "radicals_formed": "O=[N+]([O-])c1ccnc2c(Br)c(C(F)(F)F)[c]cc12 + [H]", "bond_dissociation_enthalpy_kcal_per_mol": 114.2}
{"bond": "C-H", "radicals_formed": "O=[N+]([O-])c1ccnc2c(Br)c(C(F)(F)F)c[c]c12 + [H]", "bond_dissociation_enthalpy_kcal_per_mol": 113.4}

## ON=Cc1cnn[nH]1

{"bond": "N-O", "radicals_formed": "[OH] + [N]=Cc1cnn[nH]1", "bond_dissociation_enthalpy_kcal_per_mol": 65.7}
{"bond": "C-C", "radicals_formed": "[CH]=NO + [c]1cnn[nH]1", "bond_dissociation_enthalpy_kcal_per_mol": 122.3}
{"bond": "O-H", "radicals_formed": "[O]N=Cc1cnn[nH]1 + [H]", "bond_dissociation_enthalpy_kcal_per_mol": 85.5}
{"bond": "C-H", "radicals_formed": "ON=[C]c1cnn[nH]1 + [H]", "bond_dissociation_enthalpy_kcal_per_mol": 108.1}
{"bond": "C-H", "radicals_formed": "ON=Cc1[c]nn[nH]1 + [H]", "bond_dissociation_enthalpy_kcal_per_mol": 119.6}
{"bond": "N-H", "radicals_formed": "ON=CC1=CN=N[N]1 + [H]", "bond_dissociation_enthalpy_kcal_per_mol": 102.8}

## CC(=O)ON1CCC(N)C1

{"bond": "C-C", "radicals_formed": "[CH3] + NC1CCN(O[C]=O)C1", "bond_dissociation_enthalpy_kcal_per_mol": 92.3}
{"bond": "C-O", "radicals_formed": "C[C]=O + NC1CCN([O])C1", "bond_dissociation_enthalpy_kcal_per_mol": 64.9}
{"bond": "N-O", "radicals_formed": "CC([O])=O + NC1CC[N]C1", "bond_dissociation_enthalpy_kcal_per_mol": 51.2}
{"bond": "C-N", "radicals_formed": "CC(=O)ON1C[CH]CC1 + [NH2]", "bond_dissociation_enthalpy_kcal_per_mol": 84.9}
{"bond": "C-H", "radicals_formed": "[CH2]C(=O)ON1CCC(N)C1 + [H]", "bond_dissociation_enthalpy_kcal_per_mol": 98.8}
{"bond": "C-H", "radicals_formed": "CC(=O)ON1[CH]CC(N)C1 + [H]", "bond_dissociation_enthalpy_kcal_per_mol": 93.2}
{"bond": "C-H", "radicals_formed": "CC(=O)ON1C[CH]C(N)C1 + [H]", "bond_dissociation_enthalpy_kcal_per_mol": 98.0}
{"bond": "C-H", "radicals_formed": "CC(=O)ON1CC[C](N)C1 + [H]", "bond_dissociation_enthalpy_kcal_per_mol": 92.2}
{"bond": "N-H", "radicals_formed": "CC(=O)ON1CCC([NH])C1 + [H]", "bond_dissociation_enthalpy_kcal_per_mol": 100.8}
{"bond": "C-H", "radicals_formed": "CC(=O)ON1[CH]C(N)CC1 + [H]", "bond_dissociation_enthalpy_kcal_per_mol": 92.8}